Calculated positions (Å), a relaxed molecule. Atoms in the order of the SMILES, hydrogens last

24
C6H13O4P
C 0.497 -3.220 2.321
O 0.899 -2.076 1.573
P -0.005 -0.739 1.757
O -1.298 -1.286 0.932
C -2.455 -0.446 0.914
O 0.759 0.194 0.695
C 1.030 -0.246 -0.644
C 1.306 0.989 -1.464
C 0.071 1.847 -1.665
C 0.311 3.306 -1.942
O -1.043 1.376 -1.617
H 0.257 -2.949 3.351
H -0.373 -3.686 1.861
H 1.331 -3.913 2.319
H -2.388 0.258 0.088
H -2.553 0.101 1.855
H -3.319 -1.091 0.785
H 1.892 -0.909 -0.629
H 0.167 -0.784 -1.033
H 2.098 1.581 -1.003
H 1.661 0.703 -2.459
H 1.069 3.425 -2.717
H -0.613 3.790 -2.239
H 0.700 3.775 -1.038

Bonds of each atom but hydrogen, with their lengths:
C1: O2 1.425, H12 1.092, H13 1.089, H14 1.084
O2: C1 1.425, P3 1.624
P3: O2 1.624, O4 1.628, O6 1.607
O4: P3 1.628, C5 1.430
C5: O4 1.430, H15 1.087, H16 1.093, H17 1.086
O6: P3 1.607, C7 1.435
C7: O6 1.435, C8 1.508, H18 1.088, H19 1.089
C8: C7 1.508, C9 1.517, H20 1.091, H21 1.094
C9: C8 1.517, C10 1.504, O11 1.210
C10: C9 1.504, H22 1.091, H23 1.085, H24 1.090
O11: C9 1.210

Double bond: C9=O11

SMILES: COP(OC)OCCC(C)=O